Computed electron affinities of radicals (gas phase, 298.15 K, ±0.02 eV)

radical: anion | electron affinity (eV)
OCOC1=N[N]N=N1: OCOc1nn[n-]n1 | 3.975
CSN1CCC(C[NH])C1: CSN1CCC(C[NH-])C1 | 0.956